Computed enthalpies of homolysis of CC(=O)c1c[nH]c2cc(O)ccc12 (gas phase, 298.15 K, from a machine-learned potential, ±2 kJ/mol):

| bond | radicals formed | enthalpy of homolysis (kJ/mol) |
| --- | --- | --- |
| C-H | CC(=O)c1[c][nH]c2cc(O)ccc12 + hydrogen atom ([H]) | 497 |
| C-H | CC(=O)c1c[nH]c2[c]c(O)ccc12 + hydrogen atom ([H]) | 482 |
| C-H | CC(=O)c1c[nH]c2cc(O)c[c]c12 + hydrogen atom ([H]) | 476 |
| C-H | CC(=O)c1c[nH]c2cc(O)[c]cc12 + hydrogen atom ([H]) | 475 |
| C-O | CC(=O)c1c[nH]c2c[c]ccc12 + hydroxyl radical ([OH]) | 466 |
| C-C | acetyl radical (C[C]=O) + Oc1ccc2[c]c[nH]c2c1 | 452 |
| C-H | [CH2]C(=O)c1c[nH]c2cc(O)ccc12 + hydrogen atom ([H]) | 404 |
| N-H | CC(=O)C1=C[N]c2cc(O)ccc21 + hydrogen atom ([H]) | 381 |
| O-H | CC(=O)c1c[nH]c2cc([O])ccc12 + hydrogen atom ([H]) | 353 |
| C-C | methyl radical ([CH3]) + O=[C]c1c[nH]c2cc(O)ccc12 | 353 |